Conformers, calculated (isolated molecules, atoms numbered as in the SMILES, hydrogens last, ±0.4 kJ/mol):

CC/C=C\c1cccc(CO)c1:

conformer: shape, energy above the lowest (kJ/mol)
- 1: C1-C2-C3-C4 -110°; C3-C4-C5-C6 -140°; C8-C9-C10-O11 53°; C9-C10-O11-H25 52°, 0.0
- 2: C1-C2-C3-C4 -109°; C3-C4-C5-C6 39°; C8-C9-C10-O11 -53°; C9-C10-O11-H25 -55°, 0.0
- 3: C1-C2-C3-C4 -109°; C3-C4-C5-C6 37°; C8-C9-C10-O11 128°; C9-C10-O11-H25 -54°, 0.2
- 4: C1-C2-C3-C4 -109°; C3-C4-C5-C6 -142°; C8-C9-C10-O11 157°; C9-C10-O11-H25 174°, 2.8
- 5: C1-C2-C3-C4 -111°; C3-C4-C5-C6 -141°; C8-C9-C10-O11 -13°; C9-C10-O11-H25 176°, 4.0

CC/C=C/c1cccc(O)c1:

- 1: C1-C2-C3-C4 -119°; C3-C4-C5-C6 172°; C8-C9-O10-H22 180°, 0.0
- 2: C1-C2-C3-C4 -119°; C3-C4-C5-C6 -167°; C8-C9-O10-H22 180°, 0.0
- 3: C1-C2-C3-C4 -118°; C3-C4-C5-C6 -11°; C8-C9-O10-H22 1°, 0.3
- 4: C1-C2-C3-C4 -119°; C3-C4-C5-C6 12°; C8-C9-O10-H22 1°, 0.3

CC/C=C\c1cccc(O)c1:

- 1: C1-C2-C3-C4 -110°; C3-C4-C5-C6 -141°; C8-C9-O10-H22 -1°, 0.0
- 2: C1-C2-C3-C4 -110°; C3-C4-C5-C6 41°; C8-C9-O10-H22 -180°, 0.1
- 3: C1-C2-C3-C4 -110°; C3-C4-C5-C6 -140°; C8-C9-O10-H22 180°, 0.1
- 4: C1-C2-C3-C4 -111°; C3-C4-C5-C6 42°; C8-C9-O10-H22 1°, 0.3
- 5: C1-C2-C3-C4 111°; C3-C4-C5-C6 90°; C8-C9-O10-H22 180°, 5.9

CC/C=C/c1cccc(S)c1:

- 1: C1-C2-C3-C4 -119°; C3-C4-C5-C6 166°; C8-C9-S10-H22 5°, 0.0
- 2: C1-C2-C3-C4 -120°; C3-C4-C5-C6 -164°; C8-C9-S10-H22 -5°, 0.0
- 3: C1-C2-C3-C4 -119°; C3-C4-C5-C6 -13°; C8-C9-S10-H22 -5°, 0.1
- 4: C1-C2-C3-C4 -119°; C3-C4-C5-C6 -13°; C8-C9-S10-H22 -179°, 0.1
- 5: C1-C2-C3-C4 120°; C3-C4-C5-C6 -162°; C8-C9-S10-H22 178°, 0.2

CC/C=C\c1cccc(S)c1:

- 1: C1-C2-C3-C4 -110°; C3-C4-C5-C6 -140°; C8-C9-S10-H22 -178°, 0.0
- 2: C1-C2-C3-C4 -112°; C3-C4-C5-C6 -139°; C8-C9-S10-H22 -3°, 0.1
- 3: C1-C2-C3-C4 138°; C3-C4-C5-C6 -142°; C8-C9-S10-H22 177°, 0.2
- 4: C1-C2-C3-C4 -111°; C3-C4-C5-C6 42°; C8-C9-S10-H22 -173°, 0.5
- 5: C1-C2-C3-C4 -111°; C3-C4-C5-C6 43°; C8-C9-S10-H22 3°, 0.5

CC/C=C/c1cccc(SC)c1:

- 1: C1-C2-C3-C4 -118°; C3-C4-C5-C6 -165°; C8-C9-S10-C11 -178°, 0.0
- 2: C1-C2-C3-C4 116°; C3-C4-C5-C6 -18°; C8-C9-S10-C11 0°, 0.4
- 3: C1-C2-C3-C4 -119°; C3-C4-C5-C6 162°; C8-C9-S10-C11 -5°, 0.7
- 4: C1-C2-C3-C4 -118°; C3-C4-C5-C6 21°; C8-C9-S10-C11 -175°, 0.8
- 5: C1-C2-C3-C4 -118°; C3-C4-C5-C6 -173°; C8-C9-S10-C11 -62°, 4.0